## Computed tautomeric equilibria (isolated molecules, 298.15 K, ±1.9 kJ/mol)

tautomer A: tautomer B | ΔH (A to B) (kJ/mol) | ΔG (A to B) (kJ/mol)
O=C(CC(O)CCl)OO: OOC(O)=CC(O)CCl | 102 | 100
O=C(CC(O)CF)OO: OOC(O)=CC(O)CF | 97 | 96
O=C(O)CC(O)CC1CC1: OC(O)=CC(O)CC1CC1 | 96 | 98
O=C(O)CC(O)CCO: OCCC(O)C=C(O)O | 110 | 107
O=C(O)CC(O)CCc1ccccc1: OC(O)=CC(O)CCc1ccccc1 | 102 | 102
O=C(O)CC(O)C[N+](=O)[O-]: O=C(O)CC(O)C=[N+]([O-])O | 61 | 60
O=C(O)CC(O)C[N+](=O)[O-]: [O-][N+](O)=CC(O)C=C(O)O | 145 | 145
O=C(O)CC(O)C[N+](=O)[O-]: O=[N+]([O-])CC(O)C=C(O)O | 87 | 88